**Bond dissociation enthalpies (calculated, gas phase, 298.15 K, ±0.02 eV)**

**O=C1CCCCC1Br**

bond,radicals formed,bond dissociation enthalpy (eV)
C-H,O=C1CC[CH]CC1Br + [H],4.333
C-H,O=C1C[CH]CCC1Br + [H],4.284
C-H,O=C1CCC[CH]C1Br + [H],4.125
C-H,O=C1[CH]CCCC1Br + [H],3.989
C-H,O=C1CCCC[C]1Br + [H],3.880
C-Br,O=C1[CH]CCCC1 + [Br],2.674

**CN(C)CC(C)(C)C#N**

bond,radicals formed,bond dissociation enthalpy (eV)
C-C,C[C](C)CN(C)C + [C]#N,5.053
C-H,[CH2]C(C)(C#N)CN(C)C + [H],4.494
C-H,CN(C)[CH]C(C)(C)C#N + [H],4.006
C-H,[CH2]N(C)CC(C)(C)C#N + [H],3.973
C-N,C[N]C + [CH2]C(C)(C)C#N,3.468
C-C,C[C](C#N)CN(C)C + [CH3],3.414
C-N,[CH3] + C[N]CC(C)(C)C#N,3.314
C-C,[CH2]N(C)C + C[C](C)C#N,3.039

**FCN=CCS**

bond,radicals formed,bond dissociation enthalpy (eV)
C-F,[F] + [CH2]N=CCS,4.521
C-H,FCN=[C]CS + [H],4.391
S-H,FCN=CC[S] + [H],3.803
C-C,[CH]=NCF + [CH2]S,3.765
C-H,F[CH]N=CCS + [H],3.693
C-H,FCN=C[CH]S + [H],3.640
C-N,[CH2]F + [N]=CCS,3.543
C-S,[CH2]C=NCF + [SH],2.762

**CSBCC=O**

bond,radicals formed,bond dissociation enthalpy (eV)
B-S,C[S] + [BH]CC=O,4.726
B-H,CS[B]CC=O + [H],4.466
C-H,[CH2]SBCC=O + [H],4.164
C-B,[BH]SC + [CH2]C=O,4.072
C-H,CSBC[C]=O + [H],3.867
C-H,CSB[CH]C=O + [H],3.847
C-C,[CH2]BSC + [CH]=O,3.321
C-S,[CH3] + O=CCB[S],3.087

**CS(=O)CCC1CC1**

bond,radicals formed,bond dissociation enthalpy (eV)
C-H,CS(=O)CCC1[CH]C1 + [H],4.724
C-H,CS(=O)CC[C]1CC1 + [H],4.613
C-H,[CH2]S(=O)CCC1CC1 + [H],4.390
C-H,CS(=O)[CH]CC1CC1 + [H],4.262
C-C,[CH2]CS(C)=O + [CH]1CC1,4.237
C-H,CS(=O)C[CH]C1CC1 + [H],4.143
C-C,[CH2]S(C)=O + [CH2]C1CC1,3.799
C-S,C[S]=O + [CH2]CC1CC1,2.388
C-S,[CH3] + O=[S]CCC1CC1,2.365

**FC1C=COC=C1**

bond,radicals formed,bond dissociation enthalpy (eV)
C-H,FC1[C]=COC=C1 + [H],4.977
C-H,FC1C=[C]OC=C1 + [H],4.943
C-F,[F] + [CH]1C=COC=C1,3.948
C-H,F[C]1C=COC=C1 + [H],3.508

**CSCC(=O)CO**

bond,radicals formed,bond dissociation enthalpy (eV)
O-H,CSCC(=O)C[O] + [H],4.660
C-H,[CH2]SCC(=O)CO + [H],4.116
C-O,[CH2]C(=O)CSC + [OH],3.882
C-H,CS[CH]C(=O)CO + [H],3.631
C-C,CSC[C]=O + [CH2]O,3.596
C-H,CSCC(=O)[CH]O + [H],3.501
C-C,[CH2]SC + O=[C]CO,3.425
C-S,[CH3] + O=C(CO)C[S],3.287
C-S,C[S] + [CH2]C(=O)CO,2.916

**Cc1ccc([N+](=O)[O-])o1**

bond,radicals formed,bond dissociation enthalpy (eV)
C-H,Cc1c[c]c([N+](=O)[O-])o1 + [H],5.286
C-H,Cc1[c]cc([N+](=O)[O-])o1 + [H],5.223
C-C,[CH3] + O=[N+]([O-])c1cc[c]o1,4.988
C-H,[CH2]c1ccc([N+](=O)[O-])o1 + [H],3.765
C-N,Cc1cc[c]o1 + O=[N+][O-],3.319